# Calculated conformers of CN1CCC[C@@H]2SCC[C@H](S(=O)(=O)c3ccn[nH]3)[C@H]21 (gas phase, atoms numbered as in the SMILES, hydrogens last, machine-learned potential, ±0.004 eV)

conformer	shape	relative energy (eV)
1	C9-C10-S11-O12 158°; C10-S11-C14-C15 101°; C1 on N2 axial; S7 on C6 equatorial; C10 on C19 equatorial; C5 on C6 equatorial; S11 on C10 equatorial; N2 on C19 equatorial; hydrogen bond N18-H···N2 2.19 Å	0.000
2	C9-C10-S11-O12 43°; C10-S11-C14-C15 -94°; C1 on N2 axial; S7 on C6 equatorial; C10 on C19 equatorial; C5 on C6 equatorial; S11 on C10 equatorial; N2 on C19 equatorial	0.035
3	C9-C10-S11-O12 156°; C10-S11-C14-C15 -83°; C1 on N2 axial; S7 on C6 equatorial; C10 on C19 equatorial; C5 on C6 equatorial; S11 on C10 equatorial; N2 on C19 equatorial	0.105
4	C9-C10-S11-O12 48°; C10-S11-C14-C15 92°; C1 on N2 axial; S7 on C6 equatorial; C10 on C19 equatorial; C5 on C6 equatorial; S11 on C10 equatorial; N2 on C19 equatorial	0.122